# Conformers (calculated, gas phase, atoms numbered as in the SMILES, hydrogens last, from a machine-learned potential, ±0.4 kJ/mol)

## COCC[C@@H](C)F

| conformer | shape | relative energy (kJ/mol) |
| --- | --- | --- |
| 1 | C1-O2-C3-C4 177°; O2-C3-C4-C5 -66°; C3-C4-C5-C6 177° | 0.0 |
| 2 | C1-O2-C3-C4 178°; O2-C3-C4-C5 55°; C3-C4-C5-C6 60° | 3.5 |
| 3 | C1-O2-C3-C4 -178°; O2-C3-C4-C5 -176°; C3-C4-C5-C6 -179° | 3.9 |
| 4 | C1-O2-C3-C4 -179°; O2-C3-C4-C5 80°; C3-C4-C5-C6 -57° | 5.9 |
| 5 | C1-O2-C3-C4 -79°; O2-C3-C4-C5 -64°; C3-C4-C5-C6 176° | 7.0 |

## c1ccc2c(c1)CCC[C@@H]1CCO[C@@H]21

| conformer | shape | relative energy (kJ/mol) |
| --- | --- | --- |
| 1 | differs in other angles | 0.0 |
| 2 | differs in other angles | 16.8 |